Conformers, calculated (isolated molecules, atoms numbered as in the SMILES, hydrogens last, ±0.1 kcal/mol):

Cc1ccc(CO)o1

conformer: shape | ΔE (kcal/mol)
1: C4-C5-C6-O7 113°; C5-C6-O7-H16 57° | 0.00
2: C4-C5-C6-O7 0°; C5-C6-O7-H16 -179° | 1.89

Cc1ccc(O)o1

conformer: shape; ΔE (kcal/mol)
1: C4-C5-O6-H13 -180°; 0.00
2: C4-C5-O6-H13 -1°; 0.71

Cc1ccc(S)o1

1: C4-C5-S6-H13 -109°; 0.00
2: C4-C5-S6-H13 -3°; 2.14

Fc1ccc(Cc2ccccc2)o1

conformer: shape | ΔE (kcal/mol)
1: C4-C5-C6-C7 4°; C5-C6-C7-C8 87° | 0.00
2: C4-C5-C6-C7 0°; C5-C6-C7-C8 95° | 0.00
3: C4-C5-C6-C7 109°; C5-C6-C7-C8 80° | 0.67
4: C4-C5-C6-C7 -108°; C5-C6-C7-C8 -74° | 0.72

NC(=O)c1ccc(C(N)=O)o1

1: H12-N1-C2-O3 -176°; N1-C2-C4-C5 -180°; C6-C7-C8-N9 -180°; C7-C8-N9-H16 178° | 0.00
2: H12-N1-C2-O3 -1°; N1-C2-C4-C5 -179°; C6-C7-C8-N9 -8°; C7-C8-N9-H16 -21° | 1.51
3: H12-N1-C2-O3 -10°; N1-C2-C4-C5 17°; C6-C7-C8-N9 17°; C7-C8-N9-H16 173° | 6.84

NCc1ccc(Br)o1

1: H9-N1-C2-C3 61°; N1-C2-C3-C4 113° | 0.00
2: H9-N1-C2-C3 176°; N1-C2-C3-C4 115° | 1.23